Calculated isomers of C7H12O3S (isolated molecules, 298.15 K, machine-learned potential, ±0.9 kJ/mol):

{"isomer": "C=C(C)CO/C=C/S(C)(=O)=O", "relative_enthalpy_kj_per_mol": 0.0}
{"isomer": "C=C(C)CO/C=C\\S(C)(=O)=O", "relative_enthalpy_kj_per_mol": 10.3}